# Isomers of C4H7FN2O2, computed (gas phase, 298.15 K, ±1.7 kJ/mol)

| isomer | ΔH relative to the lowest isomer listed (kJ/mol) |
| --- | --- |
| NC(=O)CC(=O)NCF | 0.0 |
| NC(=O)CNC(=O)CF | 17.9 |